**Electron affinities of radicals (computed, isolated molecules, 298.15 K, machine-learned potential, ±2 kJ/mol)**

radical: anion; electron affinity (kJ/mol)
- CC1[CH]C(=O)N(C)CC1: CC1[CH-]C(=O)N(C)CC1; 136
- CC1[CH]C(=O)N(C2CC2)CC1: CC1[CH-]C(=O)N(C2CC2)CC1; 141
- CC1CCN(C[NH])C(=O)C1: CC1CCN(C[NH-])C(=O)C1; 134
- CC1[CH]C(=O)N(CN)CC1: CC1[CH-]C(=O)N(CN)CC1; 154
- CC1[CH]C(=O)N(Cc2ccccc2)CC1: CC1[CH-]C(=O)N(Cc2ccccc2)CC1; 152
- CC1[CH]C(=O)N(N(C)C)CC1: CC1[CH-]C(=O)N(N(C)C)CC1; 149
- CC1CCN([NH])C(=O)C1: CC1CCN([NH-])C(=O)C1; 81
- CC1[CH]C(=O)N(N)CC1: CC1[CH-]C(=O)N(N)CC1; 151